## Bonds broken and formed (calculated, isolated molecules, 298.15 K, bond dissociation enthalpies in kJ/mol, ±2 kJ/mol)

CC(N)[Si](C)(C)C + hydrogen peroxide (OO) -> CC(O)[Si](C)(C)C + hydroxylamine (NO); broken C-N in CC(N)[Si](C)(C)C 336, O-O in hydrogen peroxide (OO) 210; formed C-O in CC(O)[Si](C)(C)C 370, N-O in hydroxylamine (NO) 266; ΔH 546 - 636 = -90 kJ/mol

CC(N)c1cccs1 + chlorine (ClCl) -> CC(Cl)c1cccs1 + NCl; broken C-N in CC(N)c1cccs1 299, Cl-Cl in chlorine (ClCl) 242; formed C-Cl in CC(Cl)c1cccs1 288, N-Cl in NCl 256; ΔH 541 - 544 = -3 kJ/mol

CC(N)c1ccncc1 + hydrogen fluoride (F) -> NF + CCc1ccncc1; broken N-C in CC(N)c1ccncc1 314, F-H in hydrogen fluoride (F) 570; formed N-F in NF 292, C-H in CCc1ccncc1 369; ΔH 884 - 661 = 223 kJ/mol